## Computed enthalpies of homolysis of NCC(CCl)C(=O)O (isolated molecules, 298.15 K, from a machine-learned potential, ±0.5 kcal/mol)

bond: radicals formed; enthalpy of homolysis (kcal/mol)
O-H: NCC(CCl)C([O])=O + hydrogen atom ([H]); 111.2
C-O: NCC([C]=O)CCl + hydroxyl radical ([OH]); 110.7
N-H: [NH]CC(CCl)C(=O)O + hydrogen atom ([H]); 101.1
C-H: NCC([CH]Cl)C(=O)O + hydrogen atom ([H]); 98.2
C-H: N[CH]C(CCl)C(=O)O + hydrogen atom ([H]); 94.1
C-H: NC[C](CCl)C(=O)O + hydrogen atom ([H]); 92.9
C-C: NC[CH]CCl + O=[C]O; 91.5
C-N: amino radical ([NH2]) + [CH2]C(CCl)C(=O)O; 88.8
C-Cl: [CH2]C(CN)C(=O)O + chlorine atom ([Cl]); 85.1
C-C: NC[CH]C(=O)O + [CH2]Cl; 83.4
C-C: [CH2]N + O=C(O)[CH]CCl; 79.0